## Calculated geometry (isolated molecules, Å, at the energy minimum)

26
C9H15NO
H -2.5188 -1.5026 -1.0811
H 4.2110 1.7839 -0.8688
H -3.0216 0.9685 0.7081
C -3.1790 -1.2213 1.0115
C -0.3177 0.4863 -0.6936
C 3.4657 1.3347 -0.2147
H 1.7933 2.1637 -1.2858
C 1.0528 0.6003 -0.0205
C -2.3266 -0.9316 -0.1801
N -0.9649 -0.5830 0.0446
H -3.9186 -1.9994 0.9129
H -2.6912 -1.1659 1.9709
C -3.3743 0.0580 0.2473
C 2.1253 1.1883 -0.9207
H 1.8321 -1.4100 -0.3195
H 0.9385 1.2369 0.8614
O -0.3326 -2.4950 1.1604
H -0.2127 0.2251 -1.7540
H -4.2501 0.1625 -0.3740
C -0.0653 -1.4399 0.6253
H 3.8461 0.3662 0.1093
H 2.2361 0.5475 -1.7999
H -0.9003 1.4048 -0.6287
H 3.3704 1.9669 0.6686
C 1.3148 -0.8306 0.4507
H 1.8874 -0.9142 1.3704
SMILES: CC[C@@H]1CC(=O)N(C2CC2)C1

25
C8H15NO
C 1.5550 -0.3373 0.4637
H 2.4342 -0.3116 -2.5170
H -2.3860 1.1228 2.9038
N 0.7971 -1.0252 -0.4360
C -0.7776 0.1351 0.8501
C 1.3956 -1.8659 -1.4486
H 2.3061 -2.2749 -1.0154
H -2.7716 0.8053 0.4403
H -1.0777 -0.6292 1.5720
C 0.6318 0.6081 1.2113
H -1.5256 1.9878 0.0918
H 0.7119 -2.6913 -1.6529
H 0.8250 -0.6644 -3.1641
C -1.8340 1.2258 0.8131
H -0.7130 0.1517 -1.3286
H -2.8341 2.6368 2.1215
H 0.8203 1.6182 0.8364
C -0.5718 -0.5570 -0.5036
H -1.2580 -1.3915 -0.6552
C -2.0661 1.8669 2.1738
H 0.8577 0.5998 2.2739
H 2.1586 -1.7770 -3.4641
H -1.1543 2.3306 2.5495
O 2.7566 -0.4574 0.6106
C 1.7199 -1.1063 -2.7265
SMILES: CC[C@@H]1CC(=O)N(CC)C1

19
C6H10ClNO
H 0.5788 1.2549 2.5391
H 0.7914 1.7579 -0.7014
H -0.9206 -1.7713 -0.7037
Cl 0.7459 -2.2857 -3.1085
H -0.5940 2.0969 1.5304
C 0.1357 -1.5094 -0.5812
H 0.6605 -2.3533 -0.1394
H -0.5753 -0.9279 2.0230
C 0.3094 -0.2084 0.2084
C 0.6037 0.1910 -2.1662
C 0.1901 0.8696 -0.8732
H -0.8490 1.1850 -1.0014
C -0.6690 -0.0635 1.3616
H 1.3292 -0.1929 0.6001
N 0.7337 -1.1521 -1.8579
O 0.7797 0.6880 -3.2488
H -1.6880 -0.0800 0.9659
C -0.4404 1.2163 2.1536
H -1.1218 1.2850 2.9996
SMILES: CC[C@@H]1CC(=O)N(Cl)C1